Geometry, calculated (isolated molecules, Å, at the energy minimum)

**COC(COC(F)(F)F)(OC)C(F)(F)F, C6H8F6O3**

23
C6H8F6O3
C -1.414 -1.201 1.015
O -0.975 -0.938 -0.314
C -0.235 0.220 -0.467
C 0.978 0.327 0.459
O 1.650 -0.931 0.484
C 2.656 -1.004 1.364
F 3.206 -2.198 1.268
F 2.240 -0.833 2.627
F 3.598 -0.082 1.146
O -0.937 1.387 -0.161
C -2.175 1.599 -0.841
C 0.204 0.199 -1.949
F -0.834 0.044 -2.769
F 1.064 -0.781 -2.195
F 0.798 1.354 -2.261
H -2.135 -2.007 0.934
H -0.584 -1.521 1.644
H -1.894 -0.324 1.449
H 0.614 0.584 1.452
H 1.642 1.111 0.103
H -2.009 2.011 -1.834
H -2.722 2.314 -0.236
H -2.738 0.671 -0.920

Rotational constants (GHz): 0.981, 0.388, 0.345

**COC(COC(F)(F)F)(OC)C(N)=O, C6H10F3NO4**

24
C6H10F3NO4
C 0.586 -2.727 0.444
O -0.348 -1.659 0.552
C 0.077 -0.459 -0.014
C -1.180 0.395 -0.017
O -0.786 1.708 -0.431
C -1.796 2.567 -0.612
F -2.506 2.758 0.508
F -2.659 2.162 -1.547
F -1.290 3.728 -0.984
O 1.147 0.113 0.687
C 0.856 0.487 2.028
C 0.540 -0.659 -1.477
N 1.801 -0.275 -1.749
O -0.222 -1.156 -2.282
H 0.177 -3.544 1.028
H 0.693 -3.040 -0.594
H 1.556 -2.437 0.848
H -1.616 0.425 0.980
H -1.881 -0.039 -0.726
H 1.810 0.703 2.497
H 0.365 -0.327 2.560
H 0.233 1.381 2.055
H 2.115 -0.322 -2.700
H 2.330 0.215 -1.052

Rotational constants (GHz): 1.097, 0.439, 0.397

**COC(COC(F)(F)F)(OC)[S@](C)=O, C6H11F3O4S**

25
C6H11F3O4S
C -3.022 -0.061 -0.092
O -1.778 0.061 -0.780
C -0.631 -0.126 -0.017
C 0.474 -0.077 -1.062
O 1.722 0.156 -0.398
C 2.741 0.444 -1.216
F 2.956 -0.506 -2.128
F 2.545 1.586 -1.889
F 3.832 0.580 -0.484
O -0.510 0.756 1.043
C -0.459 2.132 0.667
S -0.744 -1.810 0.792
C 0.812 -1.802 1.684
O -0.614 -2.783 -0.319
H -3.758 0.425 -0.724
H -2.982 0.435 0.877
H -3.292 -1.107 0.041
H 0.491 -1.031 -1.589
H 0.258 0.733 -1.757
H -1.308 2.393 0.038
H -0.500 2.696 1.593
H 0.472 2.356 0.147
H 0.798 -2.700 2.296
H 0.865 -0.912 2.305
H 1.632 -1.838 0.974

Rotational constants (GHz): 0.914, 0.415, 0.360

**COC(COC(F)(F)F)(OC)c1cccs1, C9H11F3O3S**

27
C9H11F3O3S
C 2.397 -0.527 -1.209
O 1.013 -0.801 -1.043
C 0.438 -0.296 0.127
C 0.709 1.193 0.332
O 0.260 1.867 -0.845
C 0.422 3.194 -0.830
F 1.712 3.550 -0.735
F -0.208 3.780 0.194
F -0.060 3.686 -1.954
O 0.995 -0.861 1.287
C 0.898 -2.278 1.356
C -1.038 -0.566 0.014
C -1.964 -0.452 1.015
C -3.281 -0.744 0.574
C -3.318 -1.069 -0.754
S -1.765 -1.024 -1.467
H 2.954 -0.752 -0.298
H 2.560 0.513 -1.495
H 2.738 -1.173 -2.011
H 0.154 1.533 1.202
H 1.773 1.363 0.484
H 1.354 -2.563 2.299
H -0.143 -2.601 1.336
H 1.434 -2.746 0.530
H -1.703 -0.181 2.028
H -4.154 -0.714 1.207
H -4.177 -1.332 -1.347

Rotational constants (GHz): 0.638, 0.356, 0.289

**COC(COC(F)(F)F)OC, C5H9F3O3**

20
C5H9F3O3
C -1.371 -0.419 1.381
O -1.189 0.671 0.488
C -0.346 0.413 -0.592
C 1.024 -0.107 -0.206
O 1.587 0.838 0.711
C 2.751 0.468 1.252
F 3.694 0.228 0.333
F 3.174 1.440 2.038
F 2.643 -0.648 1.985
O -0.848 -0.561 -1.460
C -2.056 -0.163 -2.087
H -0.489 -0.568 2.006
H -1.600 -1.338 0.842
H -2.210 -0.154 2.015
H -0.259 1.378 -1.099
H 0.943 -1.087 0.260
H 1.644 -0.180 -1.097
H -1.913 0.767 -2.642
H -2.850 -0.021 -1.355
H -2.328 -0.957 -2.775

Rotational constants (GHz): 2.274, 0.541, 0.496